Enthalpies of isomers, computed (gas phase, 298.15 K)

C12H20F3N3O3S (±1.3 kJ/mol):

isomer,enthalpy above the lowest of these (kJ/mol)
CS[C@@]1(CO)N[C@@H](C[C@@H]2OCC[C@H]2C(F)(F)F)N[C@H]1C(N)=O,0
CS[C@@]1(CO)N[C@@H](C[C@@H]2OCC[C@H]2C(F)(F)F)N[C@@H]1C(N)=O,1
CS[C@@]1(CO)N[C@@H](C[C@H]2OCC[C@@H]2C(F)(F)F)N[C@H]1C(N)=O,2
CS[C@@]1(CO)N[C@@H](C[C@H]2OCC[C@H]2C(F)(F)F)N[C@H]1C(N)=O,12

C3H5F2N5 (±1.9 kJ/mol):

isomer,enthalpy above the lowest of these (kJ/mol)
FC(F)CNc1nn[nH]n1,0
NCC(F)(F)n1ncnn1,15
FC(F)NCn1cnnn1,15
NNC(F)(F)n1cnnc1,16

C9H9N3O5 (±3 kJ/mol):

isomer,enthalpy above the lowest of these (kJ/mol)
COC(=O)c1nc(/C=N/O)c(C)nc1C(=O)O,0
CC(=O)ONC(=O)Nc1ccc([N+](=O)[O-])cc1,184
O=C(Cc1ccc([N+](=O)[O-])cc1)NC[N+](=O)[O-],345

C17H20N6 (±4 kJ/mol):

isomer,enthalpy above the lowest of these (kJ/mol)
Nc1ccc2cnc(CN[C@@H]3CCCc4n[nH]nc4C3)cc2c1,0
c1nnc2cncc(NCc3cc(CC4CCCC4)c[nH]3)c2n1,112
Nc1ccc(/N=N/c2ccnc(/N=N/C3CCCCC3)c2)cc1,177
CN(C)CN(c1ccccc1NN)c1cccc2ccnnc12,223

C15H16O (±3 kJ/mol):

isomer,enthalpy above the lowest of these (kJ/mol)
OCCCc1cccc(-c2ccccc2)c1,0
Cc1ccc(Cc2cccc(CO)c2)cc1,5
COc1ccc(C)cc1Cc1ccccc1,31
CCc1cccc(OCc2ccccc2)c1,32
COc1cccc(CCc2ccccc2)c1,33
C#C[C@@H]1C[C@@H](Cc2ccccc2)CCC1=O,154
C=C[C@@H](O/C=C/C#CC)c1ccc(C)cc1,293
C#CC/C=C/[C@@H](OC=C)c1ccc(C)cc1,317

C11H11ClO2 (±1 kJ/mol):

isomer,enthalpy above the lowest of these (kJ/mol)
C/C=C/C(=O)OCc1ccc(Cl)cc1,0
C/C=C\C(=O)OCc1ccc(Cl)cc1,8